Calculated conformers of CC(=O)N(C)CC(C)(C)C (isolated molecules, atoms numbered as in the SMILES, hydrogens last, ±0.004 eV):

conformer,shape,energy above the lowest (eV)
1,C1-C2-N4-C5 -12°; C2-N4-C6-C7 -100°; N4-C6-C7-C8 -179°,0.000
2,C1-C2-N4-C5 173°; C2-N4-C6-C7 -104°; N4-C6-C7-C8 -61°,0.028